Computed electron affinities of radicals (gas phase, 298.15 K, from a machine-learned potential, ±2 kJ/mol)

radical: anion | electron affinity (kJ/mol)
[NH]c1cccc(NC(=O)Cc2ccccc2)c1: [NH-]c1cccc(NC(=O)Cc2ccccc2)c1 | 173
Nc1cccc(NC(=O)[CH]c2ccccc2)c1: Nc1cccc(NC(=O)[CH-]c2ccccc2)c1 | 198
Nc1[nH]ncc1C=N[O]: Nc1[nH]ncc1C=N[O-] | 202
[NH]c1[nH]ncc1C=NO: [NH-]c1[nH]ncc1C=NO | 203
NC1=C(C=NO)C=N[N]1: Nc1[n-]ncc1C=NO | 247
Nc1cccc([N]C(=O)Cc2ccccc2)c1: Nc1cccc([N-]C(=O)Cc2ccccc2)c1 | 262